A relaxed molecule: calculated positions (Å); atoms in the order of the SMILES, hydrogens last

CP(C)[C@@H](O)[C@@H](O)CCCl

{"atoms": ["C", "P", "C", "C", "O", "C", "O", "C", "C", "Cl", "H", "H", "H", "H", "H", "H", "H", "H", "H", "H", "H", "H", "H", "H"],
 "positions": [[1.304, 2.9, 0.353], [-0.087, 1.707, 0.302], [-0.625, 1.949, -1.441], [0.929, 0.172, 0.052], [1.718, 0.007, 1.222], [0.112, -1.085, -0.213], [1.094, -2.092, -0.448], [-0.811, -1.448, 0.946], [-1.969, -2.345, 0.567], [-1.437, -3.949, -0.056], [1.879, 2.728, 1.261], [0.905, 3.913, 0.382], [1.96, 2.795, -0.511], [-1.405, 1.236, -1.704], [0.204, 1.849, -2.144], [-1.046, 2.949, -1.536], [1.579, 0.323, -0.82], [2.176, -0.834, 1.114], [-0.482, -0.93, -1.122], [0.646, -2.942, -0.49], [-1.249, -0.532, 1.35], [-0.223, -1.901, 1.743], [-2.601, -2.561, 1.421], [-2.57, -1.909, -0.226]]}

Angles: C1–P2–C3 99°, C1–P2–C4 97°, C3–P2–C4 98°, P2–C4–O5 107°, P2–C4–C6 114°, O5–C4–C6 110°, C4–C6–O7 104°, C4–C6–C8 113°, O7–C6–C8 112°, C6–C8–C9 114°, C8–C9–Cl10 113°

C4 [C@@H]: H17, O5, C6 clockwise seen from P2
C6 [C@@H]: H19, O7, C8 clockwise seen from C4